**Cactus cut from calcium oxide, Ca16O16, computed**

Root-mean-square spreads of the atoms along three axes (Å): as cut 3.8 × 2.9 × 1.1, relaxed 2.7 × 2.1 × 1.5

Energy released: 31.3 eV, ±2%

As cut (Å):
Ca (-4.72, -2.32, 7.07); O (-4.68, -2.35, 9.40); Ca (-4.67, -0.00, 4.67); O (-4.71, -0.03, 7.07); Ca (-4.70, -0.02, 9.39); O (-2.35, -0.01, -0.04); Ca (-2.34, -0.01, 2.35); O (-2.34, 0.00, 4.71); Ca (-2.35, 0.00, 7.05); O (-2.33, -0.01, 9.39); Ca (0.01, -2.33, -2.35); O (-0.00, -2.35, -0.02); Ca (0.00, -2.36, 2.36); O (-0.02, -2.30, 4.72); Ca (0.01, -2.32, 7.02); O (-0.03, -2.34, 9.36); Ca (-0.00, -2.35, 11.75); O (0.01, -0.01, -2.34); Ca (-0.01, 0.01, -0.01); O (-0.02, 0.01, 2.34); Ca (0.02, 0.02, 4.68); O (-0.01, -0.01, 7.07); Ca (0.00, -0.02, 9.40); O (-0.02, 0.03, 11.76); Ca (2.36, 0.05, 2.34); O (2.35, -0.01, 4.69); O (4.69, -2.33, 4.70); Ca (4.71, -2.39, 7.06); O (4.72, 0.02, 2.37); Ca (4.71, -0.02, 4.70); O (4.71, -0.01, 7.04); Ca (4.68, -0.00, 9.39)

Relaxed (Å):
Ca -3.14 -2.65 5.43
O -2.44 -3.08 7.32
Ca -3.13 0.01 3.99
O -3.84 -0.72 6.17
Ca -3.60 -1.56 8.29
O -2.67 0.71 1.99
Ca -1.63 2.38 2.78
O -2.01 1.69 4.84
Ca -2.27 0.92 6.94
O -2.29 -0.05 8.94
Ca 1.63 -2.30 0.73
O -0.38 -2.48 1.47
Ca 0.21 -2.76 3.53
O -1.40 -1.55 4.62
Ca -0.47 -2.09 6.87
O 0.98 -2.23 8.85
Ca 2.90 -1.25 9.43
O 1.41 -0.26 0.42
Ca -0.78 -0.29 1.13
O 0.14 1.22 2.66
Ca -0.02 0.47 4.74
O -0.07 0.20 7.00
Ca -0.09 -0.14 9.26
O 2.03 0.60 9.28
Ca 2.14 0.37 2.40
O 2.26 0.34 4.82
O 1.21 -3.06 5.63
Ca 2.17 -3.42 7.47
O 2.28 -1.95 2.83
Ca 2.96 -1.72 4.91
O 3.40 -1.62 7.29
Ca 2.20 0.52 7.05

**Pretzel cut from silicon carbide, C5H14Si4, heated, 1.5 ps at each temperature**

temperature (K),bonds left from before heating,pieces,outcome
300,100%,1,holds its shape
700,100%,1,holds its shape
1100,100%,1,holds its shape
1600,100%,1,holds its shape
2200,100%,1,holds its shape

**Pretzel cut from zinc oxide, Zn34O34, heated, 1.5 ps at each temperature**

| temperature (K) | bonds left from before heating | pieces | outcome |
| --- | --- | --- | --- |
| 300 | 96% | 2 | loses a piece |
| 700 | 95% | 2 | loses a piece |
| 1100 | 92% | 1 | bends but holds |
| 1600 | 87% | 1 | bends but holds |
| 2200 | 72% | 2 | loses a piece |

Pieces at the end of 300 K: Zn33O34 and Zn

**Spider cut from gold, Au64**

Root-mean-square spreads of the atoms along three axes (Å): as cut 5.1 × 4.5 × 2.5, relaxed 3.8 × 2.7 × 2.2

Energy released: 58.0 eV, error not measured